Heats of reaction (calculated, isolated molecules, 298.15 K, ±0.8 kcal/mol):

reaction: type | ΔH (kcal/mol) | Gibbs energy of reaction (kcal/mol)
O=[N+]([O-])c1ncnn1C(F)F + O (water) -> FC(F)n1cncn1 + O[N+](=O)[O-] (nitric acid): reverse of the nitration of the aromatic ring with nitric acid | 16.1 | 14.5
FC(F)n1cnc(Cl)n1 + Cl (hydrogen chloride) -> FC(F)n1cncn1 + ClCl (chlorine): reverse of the chlorination of the aromatic ring | 25.9 | 25.3
FC(F)(Cl)n1cncn1 + Cl (hydrogen chloride) -> FC(F)n1cncn1 + ClCl (chlorine): reverse of the chlorination of a saturated carbon | 24.1 | 23.1
FC(F)n1ncnc1Cl + Cl (hydrogen chloride) -> FC(F)n1cncn1 + ClCl (chlorine): reverse of the chlorination of the aromatic ring | 24.6 | 23.9
COC(=O)c1cc2cccc(NC(=O)CCl)c2[nH]1 + Cl (hydrogen chloride) -> COC(=O)c1cc2cccc(NC(C)=O)c2[nH]1 + ClCl (chlorine): reverse of the chlorination of a saturated carbon | 26.8 | 25.4
CC(=O)Nc1cccc2cc(C(=O)OCCl)[nH]c12 + Cl (hydrogen chloride) -> COC(=O)c1cc2cccc(NC(C)=O)c2[nH]1 + ClCl (chlorine): reverse of the chlorination of a saturated carbon | 28.3 | 27.2
COC(=O)c1[nH]c2c(NC(C)=O)cccc2c1[N+](=O)[O-] + O (water) -> COC(=O)c1cc2cccc(NC(C)=O)c2[nH]1 + O[N+](=O)[O-] (nitric acid): reverse of the nitration of the aromatic ring with nitric acid | 23.2 | 21.6
COC(=O)c1cc2ccc(Cl)c(NC(C)=O)c2[nH]1 + Cl (hydrogen chloride) -> COC(=O)c1cc2cccc(NC(C)=O)c2[nH]1 + ClCl (chlorine): reverse of the chlorination of the aromatic ring | 29.9 | 29.1